Deprotonation enthalpies (calculated, gas phase, 298.15 K, from a machine-learned potential, ±1.9 kJ/mol)

NCC(=O)C(=O)O

| ion formed | atom | deprotonation enthalpy (kJ/mol) |
| --- | --- | --- |
| NCC(=O)C(=O)[O-] | O | 1392 |
| N[CH-]C(=O)C(=O)O | C | 1406 |

Nc1ccccn1

| ion formed | atom | deprotonation enthalpy (kJ/mol) |
| --- | --- | --- |
| [NH-]c1ccccn1 | N | 1518 |

OCCc1ccon1

| ion formed | atom | deprotonation enthalpy (kJ/mol) |
| --- | --- | --- |
| [O-]CCc1ccon1 | O | 1537 |

OCCCCCCCO

| ion formed | atom | deprotonation enthalpy (kJ/mol) |
| --- | --- | --- |
| [O-]CCCCCCCO | O | 1496 |